Conformers, computed (gas phase, atoms numbered as in the SMILES, hydrogens last, ±0.1 kcal/mol):

**CC(=O)c1cc(N(C)C)on1**

conformer  shape                                ΔE (kcal/mol)
1          C1-C2-C4-C5 -179°; C5-C6-N7-C8 155°  0.00
2          C1-C2-C4-C5 -5°; C5-C6-N7-C8 -14°    5.12

**CC(C)(C)c1cc(C(F)(F)F)on1**

conformer  shape                               ΔE (kcal/mol)
1          C1-C2-C5-C6 180°; C6-C7-C8-F9 120°  0.00
2          C1-C2-C5-C6 1°; C6-C7-C8-F9 -1°     0.73

**CC(C)(C)c1cc(Cc2ccccc2)no1**

conformer  shape                                                ΔE (kcal/mol)
1          C1-C2-C5-C6 1°; C6-C7-C8-C9 62°; C7-C8-C9-C10 59°    0.00
2          C1-C2-C5-C6 119°; C6-C7-C8-C9 65°; C7-C8-C9-C10 57°  0.01
3          C1-C2-C5-C6 2°; C6-C7-C8-C9 63°; C7-C8-C9-C10 72°    0.10